Bonds broken and formed, calculated (isolated molecules, 298.15 K, bond dissociation enthalpies in kcal/mol, machine-learned potential, ±0.5 kcal/mol)

C=CCC1=CC2CCC1C2 + hydrogen, [H][H] → ethylene, C=C + CC1=CC2CCC1C2
Broken: C-C in C=CCC1=CC2CCC1C2 84.4, H-H in hydrogen, [H][H] 104.1
Formed: C-H in ethylene, C=C 110.5, C-H in CC1=CC2CCC1C2 85.7
ΔH = 188.5 - 196.2 = -7.7 kcal/mol